**Molecules in contact (calculated, gas phase, best geometry found, against the relaxed molecules far apart, from a machine-learned potential, ±0.004 eV)**

pair: energy gained on contact (eV)
Nc1cnc[nH]1 with benzene, c1ccccc1: 0.220
O[C@@H](Br)CCl with dimethyl ether, COC: 0.422
methane, C with cyclopentane, C1CCCC1: 0.050
NC#[N+][O-] with fluorobenzene, Fc1ccccc1: 0.263
tetramethylammonium, C[N+](C)(C)C with acetamide, CC(N)=O: 0.812
C/N=C(/C)O with formaldehyde, C=O: 0.275
CC(=O)[C@@H](O)[SiH3] with fluoroform, FC(F)F: 0.197
N-methylacetamide, CNC(C)=O with hydrogen, [H][H]: 0.054
OCSCBr with chloroform, ClC(Cl)Cl: 0.122
N/N=C/Br with uracil, O=c1cc[nH]c(=O)[nH]1: 0.588
[C-]#[N+]CCF with water, O: 0.228
C[C@@H]1C=N1 with benzene, c1ccccc1: 0.148